# Computed bonds broken and formed (gas phase, 298.15 K, bond dissociation enthalpies in kcal/mol, machine-learned potential, ±0.5 kcal/mol)

C=C(C)C(CCF)N=O + OO → O=NC(O)CCF + C=C(C)O; broken C-C in C=C(C)C(CCF)N=O 67.5, O-O in OO 50.1; formed C-O in O=NC(O)CCF 70.3, C-O in C=C(C)O 109.7; ΔH 117.6 - 180.0 = -62.4 kcal/mol